# Conformers of CNc1sc(Nc2cc(O)co2)cc1C#CN (calculated, isolated molecules, atoms numbered as in the SMILES, hydrogens last, ±0.4 kJ/mol)

conformer: shape | energy above the lowest (kJ/mol)
- 1: C1-N2-C3-S4 27°; S4-C5-N6-C7 69°; C5-N6-C7-C8 17°; C8-C9-O10-H24 3° | 0.0
- 2: C1-N2-C3-S4 26°; S4-C5-N6-C7 90°; C5-N6-C7-C8 -7°; C8-C9-O10-H24 180° | 0.5
- 3: C1-N2-C3-S4 -25°; S4-C5-N6-C7 106°; C5-N6-C7-C8 -10°; C8-C9-O10-H24 180° | 0.6
- 4: C1-N2-C3-S4 29°; S4-C5-N6-C7 85°; C5-N6-C7-C8 -6°; C8-C9-O10-H24 0° | 2.5
- 5: C1-N2-C3-S4 29°; S4-C5-N6-C7 60°; C5-N6-C7-C8 -138°; C8-C9-O10-H24 -2° | 8.7